A relaxed molecule: computed positions (Å); atoms in the order of the SMILES, hydrogens last

Positions:
N1 -3.828 -0.787 1.139
C2 -3.866 -1.009 0.006
C3 -3.885 -1.281 -1.430
C4 -2.545 -1.098 -2.086
C5 -1.418 -0.748 -1.454
C6 -0.152 -0.583 -2.140
C7 1.018 -0.242 -1.559
C8 1.234 0.012 -0.149
C9 2.436 0.350 0.343
C10 2.737 0.655 1.756
C11 1.656 0.983 2.742
C12 2.573 2.072 2.261
H13 -4.626 -0.625 -1.890
H14 -4.243 -2.302 -1.578
H15 -2.531 -1.273 -3.156
H16 -1.452 -0.578 -0.385
H17 -0.161 -0.751 -3.211
H18 1.891 -0.150 -2.195
H19 0.396 -0.083 0.529
H20 3.272 0.425 -0.347
H21 3.598 0.135 2.155
H22 1.781 0.629 3.754
H23 0.636 1.003 2.394
H24 3.317 2.457 2.941
H25 2.164 2.789 1.565

Bonds of each atom but hydrogen, with their lengths:
N1: C2 1.155
C2: N1 1.155, C3 1.462
C3: C2 1.462, C4 1.503, H13 1.091, H14 1.092
C4: C3 1.503, C5 1.339, H15 1.084
C5: C4 1.339, C6 1.449, H16 1.083
C6: C5 1.449, C7 1.350, H17 1.084
C7: C6 1.350, C8 1.449, H18 1.084
C8: C7 1.449, C9 1.342, H19 1.082
C9: C8 1.342, C10 1.477, H20 1.087
C10: C9 1.477, C11 1.499, C12 1.513, H21 1.082
C11: C10 1.499, C12 1.503, H22 1.079, H23 1.078
C12: C10 1.513, C11 1.503, H24 1.079, H25 1.080

Double bonds: C4=C5, C6=C7, C8=C9
Triple bond: N1#C2

C4=C5 E: C3 and C6 on opposite sides
C6=C7 Z: C5 and C8 on the same side
C8=C9 E: C7 and C10 on opposite sides

SMILES: N#CC/C=C/C=C\C=C\C1CC1